## Calculated tautomers (gas phase, 298.15 K, from a machine-learned potential, ±3 kJ/mol)

tautomer A	tautomer B	ΔH (A to B) (kJ/mol)	ΔG (A to B) (kJ/mol)
N=C1C=CC(=C(O)C=CC(=O)F)CC1	Nc1ccc(C(=O)CCC(=O)F)cc1	-153.1	-152.0
N=C1C=CC(C(O)=CC=C(O)F)=CC1	Nc1ccc(C(=O)CCC(=O)F)cc1	-240.9	-242.2
N=C1C=CC(C(=O)CCC(=O)F)=CC1	Nc1ccc(C(=O)CCC(=O)F)cc1	-117.1	-115.0
N=C1C=CC(C(=O)C=CC(=O)F)CC1	Nc1ccc(C(=O)CCC(=O)F)cc1	-157.1	-155.6
O=C(Br)CC=C(O)c1ccc(C(F)(F)F)cc1	O=C(Br)CCC(=O)c1ccc(C(F)(F)F)cc1	-43.5	-44.8
OC(Br)=CC=C(O)c1ccc(C(F)(F)F)cc1	O=C(Br)CCC(=O)c1ccc(C(F)(F)F)cc1	-106.6	-106.9
O=C(CC=C(O)Br)c1ccc(C(F)(F)F)cc1	O=C(Br)CCC(=O)c1ccc(C(F)(F)F)cc1	-76.7	-79.4
OC(=CCC(O)=C(F)F)c1ccc(Cl)cc1	O=C(CCC(=O)C(F)F)c1ccc(Cl)cc1	-108.3	-109.5
O=C(CC=C(O)C(F)F)c1ccc(Cl)cc1	O=C(CCC(=O)C(F)F)c1ccc(Cl)cc1	-32.9	-32.6
O=C(CCC(O)=C(F)F)c1ccc(Cl)cc1	O=C(CCC(=O)C(F)F)c1ccc(Cl)cc1	-63.0	-65.5
OC(=CC=C(O)C(F)F)c1ccc(Cl)cc1	O=C(CCC(=O)C(F)F)c1ccc(Cl)cc1	-56.2	-56.7
O=C(CC=C(O)c1ccc(Cl)cc1)[N+](=O)[O-]	O=C(CCC(=O)[N+](=O)[O-])c1ccc(Cl)cc1	-44.0	-45.1
O=[N+]([O-])C(O)=CC=C(O)c1ccc(Cl)cc1	O=C(CCC(=O)[N+](=O)[O-])c1ccc(Cl)cc1	-51.2	-54.8
O=C(CC=C(O)[N+](=O)[O-])c1ccc(Cl)cc1	O=C(CCC(=O)[N+](=O)[O-])c1ccc(Cl)cc1	-33.9	-33.7
O=C(CC=C(O)c1ccncc1)c1ccccc1	O=C(CCC(=O)c1ccncc1)c1ccccc1	-31.4	-33.4
O=C(C=CC(O)=C1C=CNC=C1)c1ccccc1	O=C(CCC(=O)c1ccncc1)c1ccccc1	-87.4	-88.1
O=C(CC=C(O)c1ccccc1)c1ccncc1	O=C(CCC(=O)c1ccncc1)c1ccccc1	-39.9	-41.6
OC(=CC=C(O)c1ccncc1)c1ccccc1	O=C(CCC(=O)c1ccncc1)c1ccccc1	-62.1	-62.7
O=C(CC=C(O)C(=O)O)CCO	O=C(CCO)CCC(=O)C(=O)O	-19.6	-19.6
O=C(O)C(O)C=CC(O)=CCO	O=C(CCO)CCC(=O)C(=O)O	-83.8	-82.7
O=C(O)C(=O)CC=C(O)CCO	O=C(CCO)CCC(=O)C(=O)O	-38.5	-42.1
O=C(C=CC(O)=C(O)O)CCO	O=C(CCO)CCC(=O)C(=O)O	-95.9	-97.5
O=C(CC=C(O)c1ccccc1)CCO	O=C(CCO)CCC(=O)c1ccccc1	-51.1	-51.7
OCCC(O)=CC=C(O)c1ccccc1	O=C(CCO)CCC(=O)c1ccccc1	-74.5	-77.4
O=C(CC=C(O)CCO)c1ccccc1	O=C(CCO)CCC(=O)c1ccccc1	-44.0	-45.3
O=C(CCC(O)=CCO)c1ccccc1	O=C(CCO)CCC(=O)c1ccccc1	-50.2	-51.4
O=C(Cl)CC=C(O)C1CO1	O=C(Cl)CCC(=O)C1CO1	-38.9	-38.4
OC(Cl)=CC=C(O)C1CO1	O=C(Cl)CCC(=O)C1CO1	-95.3	-98.7
O=C(Cl)CCC(O)=C1CO1	O=C(Cl)CCC(=O)C1CO1	-92.4	-90.1
OC(Cl)=CCC(O)=C1CO1	O=C(Cl)CCC(=O)C1CO1	-175.6	-171.0